Conformers of N#C[P@@H]CC(F)F, computed (isolated molecules, atoms numbered as in the SMILES, hydrogens last, ±0.4 kJ/mol)

| conformer | shape | relative energy (kJ/mol) |
| --- | --- | --- |
| 1 | C2-P3-C4-C5 54°; P3-C4-C5-F6 180° | 0.00 |
| 2 | C2-P3-C4-C5 176°; P3-C4-C5-F6 -57° | 6.14 |
| 3 | C2-P3-C4-C5 -72°; P3-C4-C5-F6 -176° | 6.69 |
| 4 | C2-P3-C4-C5 73°; P3-C4-C5-F6 61° | 8.04 |
| 5 | C2-P3-C4-C5 -93°; P3-C4-C5-F6 55° | 9.32 |